**Conformers (computed, isolated molecules, atoms numbered as in the SMILES, hydrogens last, ±0.1 kcal/mol)**

**CC(C)CCOc1c(B(O)O)cccc1C(F)(F)F**

| conformer | shape | ΔE (kcal/mol) |
| --- | --- | --- |
| 1 | C1-C2-C4-C5 -175°; C2-C4-C5-O6 172°; C4-C5-O6-C7 56°; C5-O6-C7-C8 -111°; C7-C8-B9-O10 -8° | 0.00 |
| 2 | C1-C2-C4-C5 169°; C2-C4-C5-O6 -62°; C4-C5-O6-C7 -172°; C5-O6-C7-C8 80°; C7-C8-B9-O10 -160° | 1.03 |
| 3 | C1-C2-C4-C5 -172°; C2-C4-C5-O6 177°; C4-C5-O6-C7 -173°; C5-O6-C7-C8 78°; C7-C8-B9-O10 0° | 5.70 |
| 4 | C1-C2-C4-C5 175°; C2-C4-C5-O6 -57°; C4-C5-O6-C7 -121°; C5-O6-C7-C8 -51°; C7-C8-B9-O10 -24° | 6.04 |
| 5 | C1-C2-C4-C5 64°; C2-C4-C5-O6 -178°; C4-C5-O6-C7 -173°; C5-O6-C7-C8 77°; C7-C8-B9-O10 -177° | 6.41 |

**CCC[C@@H](CCc1ccccc1)OC**

| conformer | shape | ΔE (kcal/mol) |
| --- | --- | --- |
| 1 | C1-C2-C3-C4 58°; C2-C3-C4-C5 62°; C3-C4-C5-C6 179°; C4-C5-C6-C7 58°; C5-C6-C7-C8 -104° | 0.00 |
| 2 | C1-C2-C3-C4 -176°; C2-C3-C4-C5 -65°; C3-C4-C5-C6 -172°; C4-C5-C6-C7 180°; C5-C6-C7-C8 -92° | 0.62 |
| 3 | C1-C2-C3-C4 -59°; C2-C3-C4-C5 -176°; C3-C4-C5-C6 180°; C4-C5-C6-C7 62°; C5-C6-C7-C8 82° | 0.96 |
| 4 | C1-C2-C3-C4 -67°; C2-C3-C4-C5 -180°; C3-C4-C5-C6 -176°; C4-C5-C6-C7 63°; C5-C6-C7-C8 -121° | 1.17 |
| 5 | C1-C2-C3-C4 178°; C2-C3-C4-C5 62°; C3-C4-C5-C6 65°; C4-C5-C6-C7 -81°; C5-C6-C7-C8 120° | 1.70 |

**C=CC[C@@H](C=O)CCC#N**

| conformer | shape | ΔE (kcal/mol) |
| --- | --- | --- |
| 1 | C1-C2-C3-C4 119°; C2-C3-C4-C5 168°; C3-C4-C5-O6 119°; C3-C4-C7-C8 170°; C4-C7-C8-C9 -60° | 0.00 |
| 2 | C1-C2-C3-C4 -120°; C2-C3-C4-C5 64°; C3-C4-C5-O6 116°; C3-C4-C7-C8 171°; C4-C7-C8-C9 -59° | 0.71 |
| 3 | C1-C2-C3-C4 118°; C2-C3-C4-C5 167°; C3-C4-C5-O6 120°; C3-C4-C7-C8 170°; C4-C7-C8-C9 -176° | 1.28 |
| 4 | C1-C2-C3-C4 107°; C2-C3-C4-C5 59°; C3-C4-C5-O6 112°; C3-C4-C7-C8 172°; C4-C7-C8-C9 -59° | 1.48 |
| 5 | C1-C2-C3-C4 122°; C2-C3-C4-C5 175°; C3-C4-C5-O6 129°; C3-C4-C7-C8 -55°; C4-C7-C8-C9 -179° | 1.63 |